# Computed vibrations (isolated molecules, harmonic)

## Fc1ccc(C/C=C/C2CCC2)cc1, C13H15F

Vibrational wavenumbers, cm⁻¹: 28, 38, 39, 90, 110, 164, 184, 248, 309, 335, 384, 420, 424, 425, 437, 504, 585, 645, 663, 722, 766, 767, 803, 814, 830, 846, 867, 913, 938, 948, 956, 962, 975, 989, 998, 1002, 1036, 1042, 1110, 1114, 1176, 1186, 1200, 1204, 1230, 1234, 1257, 1257, 1263, 1266, 1284, 1295, 1319, 1333, 1339, 1358, 1397, 1448, 1482, 1486, 1491, 1517, 1554, 1644, 1660, 1716, 3024, 3050, 3053, 3059, 3059, 3067, 3114, 3118, 3129, 3132, 3134, 3180, 3181, 3215, 3215
Zero-point energy: 644.5 kJ/mol
Entropy at 298.15 K (vibrations below 60 cm^-1 counted as 60): 474.6 J/(mol K)
Rotational constants (GHz): 1.155, 0.315, 0.283

## Fc1ccc(C/C=C\C2CCC2)cc1, C13H15F

Vibrational wavenumbers, cm⁻¹: 17, 22, 40, 91, 120, 164, 191, 258, 314, 355, 394, 423, 432, 442, 502, 528, 572, 643, 645, 714, 727, 788, 790, 807, 830, 843, 865, 911, 937, 939, 950, 954, 977, 978, 1004, 1032, 1035, 1041, 1106, 1111, 1155, 1177, 1205, 1218, 1222, 1247, 1256, 1258, 1263, 1272, 1284, 1292, 1304, 1320, 1342, 1353, 1444, 1451, 1482, 1491, 1492, 1516, 1551, 1644, 1658, 1705, 3045, 3053, 3057, 3068, 3073, 3089, 3112, 3118, 3124, 3133, 3156, 3179, 3179, 3212, 3214
Zero-point energy: 645.4 kJ/mol
Entropy at 298.15 K (vibrations below 60 cm^-1 counted as 60): 471.2 J/(mol K)
Rotational constants (GHz): 1.604, 0.285, 0.254

## Fc1ccc(C/C=C/S)cc1, C9H9FS

Vibrational wavenumbers, cm⁻¹: 32, 50, 114, 156, 188, 255, 260, 308, 346, 420, 425, 444, 499, 597, 645, 720, 747, 749, 816, 832, 847, 872, 951, 953, 966, 969, 976, 1016, 1036, 1110, 1176, 1200, 1233, 1265, 1269, 1319, 1323, 1340, 1368, 1448, 1488, 1554, 1644, 1660, 1674, 2703, 3024, 3059, 3143, 3177, 3180, 3181, 3216, 3216
Zero-point energy: 401.7 kJ/mol
Entropy at 298.15 K (vibrations below 60 cm^-1 counted as 60): 427.4 J/(mol K)
Rotational constants (GHz): 1.838, 0.433, 0.401